## Enthalpies of homolysis (computed, isolated molecules, 298.15 K, machine-learned potential, ±1.8 kJ/mol)

### NC(CO)CCl

{"bond": "O-H", "radicals_formed": "NC(C[O])CCl + [H]", "enthalpy_of_homolysis_kj_per_mol": 446.1}
{"bond": "N-H", "radicals_formed": "[NH]C(CO)CCl + [H]", "enthalpy_of_homolysis_kj_per_mol": 426.2}
{"bond": "C-H", "radicals_formed": "NC([CH]Cl)CO + [H]", "enthalpy_of_homolysis_kj_per_mol": 411.7}
{"bond": "C-O", "radicals_formed": "[CH2]C(N)CCl + [OH]", "enthalpy_of_homolysis_kj_per_mol": 402.3}
{"bond": "C-H", "radicals_formed": "NC([CH]O)CCl + [H]", "enthalpy_of_homolysis_kj_per_mol": 391.3}
{"bond": "C-H", "radicals_formed": "N[C](CO)CCl + [H]", "enthalpy_of_homolysis_kj_per_mol": 376.7}
{"bond": "C-N", "radicals_formed": "[NH2] + OC[CH]CCl", "enthalpy_of_homolysis_kj_per_mol": 370.2}
{"bond": "C-Cl", "radicals_formed": "[CH2]C(N)CO + [Cl]", "enthalpy_of_homolysis_kj_per_mol": 357.3}
{"bond": "C-C", "radicals_formed": "N[CH]CO + [CH2]Cl", "enthalpy_of_homolysis_kj_per_mol": 350.8}
{"bond": "C-C", "radicals_formed": "N[CH]CCl + [CH2]O", "enthalpy_of_homolysis_kj_per_mol": 332.1}

### NCC(Cl)CO

{"bond": "O-H", "radicals_formed": "NCC(Cl)C[O] + [H]", "enthalpy_of_homolysis_kj_per_mol": 444.0}
{"bond": "N-H", "radicals_formed": "[NH]CC(Cl)CO + [H]", "enthalpy_of_homolysis_kj_per_mol": 421.0}
{"bond": "C-H", "radicals_formed": "NC[C](Cl)CO + [H]", "enthalpy_of_homolysis_kj_per_mol": 409.0}
{"bond": "C-O", "radicals_formed": "[CH2]C(Cl)CN + [OH]", "enthalpy_of_homolysis_kj_per_mol": 397.7}
{"bond": "C-H", "radicals_formed": "N[CH]C(Cl)CO + [H]", "enthalpy_of_homolysis_kj_per_mol": 378.1}
{"bond": "C-H", "radicals_formed": "NCC(Cl)[CH]O + [H]", "enthalpy_of_homolysis_kj_per_mol": 372.6}
{"bond": "C-C", "radicals_formed": "NC[CH]Cl + [CH2]O", "enthalpy_of_homolysis_kj_per_mol": 364.7}
{"bond": "C-Cl", "radicals_formed": "NC[CH]CO + [Cl]", "enthalpy_of_homolysis_kj_per_mol": 362.1}
{"bond": "C-N", "radicals_formed": "[NH2] + [CH2]C(Cl)CO", "enthalpy_of_homolysis_kj_per_mol": 360.9}
{"bond": "C-C", "radicals_formed": "[CH2]N + OC[CH]Cl", "enthalpy_of_homolysis_kj_per_mol": 350.6}

### NCCC([SiH3])CO

{"bond": "O-H", "radicals_formed": "NCCC([SiH3])C[O] + [H]", "enthalpy_of_homolysis_kj_per_mol": 442.8}
{"bond": "N-H", "radicals_formed": "[NH]CCC([SiH3])CO + [H]", "enthalpy_of_homolysis_kj_per_mol": 421.0}
{"bond": "C-H", "radicals_formed": "NC[CH]C([SiH3])CO + [H]", "enthalpy_of_homolysis_kj_per_mol": 397.5}
{"bond": "C-O", "radicals_formed": "[CH2]C([SiH3])CCN + [OH]", "enthalpy_of_homolysis_kj_per_mol": 391.9}
{"bond": "C-H", "radicals_formed": "NCC[C]([SiH3])CO + [H]", "enthalpy_of_homolysis_kj_per_mol": 389.2}
{"bond": "C-H", "radicals_formed": "NCCC([SiH3])[CH]O + [H]", "enthalpy_of_homolysis_kj_per_mol": 387.2}
{"bond": "Si-H", "radicals_formed": "NCCC([SiH2])CO + [H]", "enthalpy_of_homolysis_kj_per_mol": 386.1}
{"bond": "C-H", "radicals_formed": "N[CH]CC([SiH3])CO + [H]", "enthalpy_of_homolysis_kj_per_mol": 383.3}
{"bond": "C-N", "radicals_formed": "[NH2] + [CH2]CC([SiH3])CO", "enthalpy_of_homolysis_kj_per_mol": 366.0}
{"bond": "C-C", "radicals_formed": "[CH2]CN + OC[CH][SiH3]", "enthalpy_of_homolysis_kj_per_mol": 361.2}
{"bond": "C-C", "radicals_formed": "NCC[CH][SiH3] + [CH2]O", "enthalpy_of_homolysis_kj_per_mol": 344.0}
{"bond": "C-Si", "radicals_formed": "NCC[CH]CO + [SiH3]", "enthalpy_of_homolysis_kj_per_mol": 343.3}
{"bond": "C-C", "radicals_formed": "[CH2]N + [CH2]C([SiH3])CO", "enthalpy_of_homolysis_kj_per_mol": 338.0}

### O=CC(CO)CC(F)F

{"bond": "C-F", "radicals_formed": "O=CC(CO)C[CH]F + [F]", "enthalpy_of_homolysis_kj_per_mol": 503.3}
{"bond": "O-H", "radicals_formed": "[O]CC(C=O)CC(F)F + [H]", "enthalpy_of_homolysis_kj_per_mol": 445.9}
{"bond": "C-H", "radicals_formed": "O=CC(CO)C[C](F)F + [H]", "enthalpy_of_homolysis_kj_per_mol": 423.9}
{"bond": "C-H", "radicals_formed": "O=CC([CH]C(F)F)CO + [H]", "enthalpy_of_homolysis_kj_per_mol": 418.2}
{"bond": "C-H", "radicals_formed": "O=CC([CH]O)CC(F)F + [H]", "enthalpy_of_homolysis_kj_per_mol": 398.1}
{"bond": "C-O", "radicals_formed": "[CH2]C(C=O)CC(F)F + [OH]", "enthalpy_of_homolysis_kj_per_mol": 395.8}
{"bond": "C-C", "radicals_formed": "[CH2]C(C=O)CO + F[CH]F", "enthalpy_of_homolysis_kj_per_mol": 395.5}
{"bond": "C-H", "radicals_formed": "O=[C]C(CO)CC(F)F + [H]", "enthalpy_of_homolysis_kj_per_mol": 377.7}
{"bond": "C-H", "radicals_formed": "O=C[C](CO)CC(F)F + [H]", "enthalpy_of_homolysis_kj_per_mol": 374.3}
{"bond": "C-C", "radicals_formed": "[CH]=O + OC[CH]CC(F)F", "enthalpy_of_homolysis_kj_per_mol": 347.2}
{"bond": "C-C", "radicals_formed": "O=C[CH]CO + [CH2]C(F)F", "enthalpy_of_homolysis_kj_per_mol": 345.1}
{"bond": "C-C", "radicals_formed": "O=C[CH]CC(F)F + [CH2]O", "enthalpy_of_homolysis_kj_per_mol": 325.6}